## Computed proton affinities (gas phase, 298.15 K, ±0.02 eV)

### OCN1CSCC1Br

{"ion_formed": "OC[NH+]1CSCC1Br", "atom": "N", "proton_affinity_ev": 8.993}
{"ion_formed": "OCN1C[SH+]CC1Br", "atom": "S", "proton_affinity_ev": 8.663}

### CCCC(O)CSC

{"ion_formed": "CCCC(O)C[SH+]C", "atom": "S", "proton_affinity_ev": 8.925}
{"ion_formed": "CCCC([OH2+])CSC", "atom": "O", "proton_affinity_ev": 8.638}

### CC#CC(N)C(=O)NC

{"ion_formed": "CC#CC([NH3+])C(=O)NC", "atom": "N", "proton_affinity_ev": 9.777}
{"ion_formed": "CC#CC(N)C(=[OH+])NC", "atom": "O", "proton_affinity_ev": 9.721}

### C=CN(B(O)O)C(=O)O

{"ion_formed": "C=CN(B(O)O)C(O)=[OH+]", "atom": "O", "proton_affinity_ev": 8.889}
{"ion_formed": "C=CN(B(O)[OH2+])C(=O)O", "atom": "O", "proton_affinity_ev": 7.893}